Computed conformers (isolated molecules, atoms numbered as in the SMILES, hydrogens last, ±0.4 kJ/mol)

C(=C/[C@@H]1C[C@H]1c1ccncc1)/C1CCC1:

| conformer | shape | energy above the lowest (kJ/mol) |
| --- | --- | --- |
| 1 | C1-C2-C3-C4 -152°; C4-C5-C6-C7 29°; C2-C1-C12-C13 134° | 0.00 |
| 2 | C1-C2-C3-C4 133°; C4-C5-C6-C7 30°; C2-C1-C12-C13 57° | 6.49 |
| 3 | C1-C2-C3-C4 -161°; C4-C5-C6-C7 29°; C2-C1-C12-C13 -51° | 9.35 |
| 4 | C1-C2-C3-C4 -53°; C4-C5-C6-C7 145°; C2-C1-C12-C13 121° | 12.97 |

C(=C\[C@@H]1C[C@H]1c1ccncc1)/C1CCC1:

| conformer | shape | energy above the lowest (kJ/mol) |
| --- | --- | --- |
| 1 | C1-C2-C3-C4 -149°; C4-C5-C6-C7 31°; C2-C1-C12-C13 -129° | 0.00 |
| 2 | C1-C2-C3-C4 -150°; C4-C5-C6-C7 30°; C2-C1-C12-C13 -118° | 1.81 |
| 3 | C1-C2-C3-C4 -18°; C4-C5-C6-C7 -147°; C2-C1-C12-C13 129° | 3.27 |

C(=C\[C@@H]1C[C@@H]1c1ccncc1)/Cc1ccccc1:

| conformer | shape | energy above the lowest (kJ/mol) |
| --- | --- | --- |
| 1 | C1-C2-C3-C4 -16°; C4-C5-C6-C7 27°; C2-C1-C12-C13 -117°; C1-C12-C13-C14 59° | 0.00 |
| 2 | C1-C2-C3-C4 -155°; C4-C5-C6-C7 19°; C2-C1-C12-C13 6°; C1-C12-C13-C14 -105° | 0.05 |
| 3 | C1-C2-C3-C4 -175°; C4-C5-C6-C7 -171°; C2-C1-C12-C13 104°; C1-C12-C13-C14 112° | 2.74 |
| 4 | C1-C2-C3-C4 118°; C4-C5-C6-C7 163°; C2-C1-C12-C13 112°; C1-C12-C13-C14 -97° | 6.26 |

C(=C\[C@@H]1C[C@H]1c1ccncc1)/Cc1ccccc1:

| conformer | shape | energy above the lowest (kJ/mol) |
| --- | --- | --- |
| 1 | C1-C2-C3-C4 -146°; C4-C5-C6-C7 125°; C2-C1-C12-C13 119°; C1-C12-C13-C14 119° | 0.00 |
| 2 | C1-C2-C3-C4 90°; C4-C5-C6-C7 147°; C2-C1-C12-C13 114°; C1-C12-C13-C14 121° | 3.47 |
| 3 | C1-C2-C3-C4 92°; C4-C5-C6-C7 139°; C2-C1-C12-C13 116°; C1-C12-C13-C14 106° | 3.66 |
| 4 | C1-C2-C3-C4 92°; C4-C5-C6-C7 113°; C2-C1-C12-C13 116°; C1-C12-C13-C14 117° | 3.88 |
| 5 | C1-C2-C3-C4 91°; C4-C5-C6-C7 147°; C2-C1-C12-C13 -123°; C1-C12-C13-C14 -105° | 3.94 |

C=C(C)[C@@H]1C[C@@H]1/C=C\C#N:

| conformer | shape | energy above the lowest (kJ/mol) |
| --- | --- | --- |
| 1 | C1-C2-C4-C5 -26°; C5-C6-C7-C8 146° | 0.00 |
| 2 | C1-C2-C4-C5 116°; C5-C6-C7-C8 145° | 8.28 |
| 3 | C1-C2-C4-C5 144°; C5-C6-C7-C8 40° | 22.57 |

C=C(C)[C@@H]1C[C@H]1/C=C/C#N:

| conformer | shape | energy above the lowest (kJ/mol) |
| --- | --- | --- |
| 1 | C1-C2-C4-C5 -21°; C5-C6-C7-C8 -5° | 0.00 |
| 2 | C1-C2-C4-C5 -22°; C5-C6-C7-C8 81° | 1.51 |
| 3 | C1-C2-C4-C5 91°; C5-C6-C7-C8 -11° | 1.77 |
| 4 | C1-C2-C4-C5 98°; C5-C6-C7-C8 87° | 2.69 |